Computed bonds broken and formed (gas phase, 298.15 K, bond dissociation enthalpies in kcal/mol, machine-learned potential, ±0.5 kcal/mol)

C1CSCCC2NC2C1 + ClCl -> ClC1CSCCC2NC2C1 + Cl; broken C-H in C1CSCCC2NC2C1 97.2, Cl-Cl in ClCl 57.8; formed C-Cl in ClC1CSCCC2NC2C1 85.0, H-Cl in Cl 103.0; ΔH 155.0 - 188.0 = -33.0 kcal/mol